Bond lengths and angles (computed, gas phase, atoms numbered as in the SMILES, hydrogens last)

**C=C[C@@H](C[C@H](C=C)[S@](C)=O)NC(C)=O**

bond	length (Å)
C1=C2	1.331
C2-C3	1.501
C3-C4	1.536
C4-C5	1.530
C5-C6	1.502
C6=C7	1.333
C5-S8	1.846
S8-C9	1.796
S8=O10	1.492
C3-N11	1.443
N11-C12	1.358
C12-C13	1.509
C12=O14	1.223

angle	value (degrees)
C1-C2-C3	126.2
C2-C3-C4	111.1
C2-C3-N11	112.6
C4-C3-N11	112.4
C3-C4-C5	117.8
C4-C5-C6	110.6
C4-C5-S8	119.4
C6-C5-S8	105.3
C5-C6-C7	124.1
C5-S8-C9	98.8
C5-S8-O10	110.5
C9-S8-O10	106.4
C3-N11-C12	120.1
N11-C12-C13	114.8

**C=C[C@H](C[C@H](C=C)NC(C)=O)[S@](C)=O**

bond	length (Å)
C1=C2	1.333
C2-C3	1.494
C3-C4	1.528
C4-C5	1.527
C5-C6	1.504
C6=C7	1.332
C5-N8	1.457
N8-C9	1.358
C9-C10	1.509
C9=O11	1.221
C3-S12	1.829
S12-C13	1.793
S12=O14	1.486

angle	value (degrees)
C1-C2-C3	123.9
C2-C3-C4	112.5
C2-C3-S12	110.4
C4-C3-S12	107.2
C3-C4-C5	111.1
C4-C5-C6	114.2
C4-C5-N8	110.6
C6-C5-N8	108.1
C5-C6-C7	126.0
C5-N8-C9	123.8
N8-C9-C10	115.2
N8-C9-O11	122.8
C10-C9-O11	122.0
C3-S12-C13	96.5